Calculated geometry and vibrations (isolated molecules, Å, at the energy minimum)

NC(=O)[C@@H](O)/C=C/C(=O)c1ccc(F)cc1, C11H10FNO3:

Harmonic vibrations (cm^-1): 18, 30, 40, 61, 78, 104, 157, 203, 231, 252, 287, 305, 335, 361, 405, 421, 448, 471, 506, 510, 535, 595, 631, 637, 642, 673, 728, 749, 824, 832, 834, 872, 883, 924, 964, 971, 996, 1006, 1032, 1052, 1101, 1116, 1176, 1186, 1232, 1247, 1270, 1314, 1317, 1331, 1347, 1356, 1383, 1441, 1454, 1550, 1635, 1637, 1652, 1681, 1726, 1771, 2988, 3157, 3205, 3208, 3220, 3221, 3231, 3610, 3667, 3745
Zero-point energy: 122.6 kcal/mol
Entropy at 298.15 K (vibrations below 60 cm^-1 counted as 60): 517.6 J/(mol K)
Rotational constants (GHz): 1.485, 0.187, 0.172

26
C11H10FNO3
C -3.926 2.163 -0.952
O 2.559 -1.305 -1.628
H -2.578 1.394 2.039
H 3.517 -1.754 2.193
H -3.010 1.900 -2.863
C -2.689 1.501 0.970
C -3.845 2.036 0.426
C -0.413 0.542 0.804
H 3.799 -0.554 -0.182
H -0.948 0.933 -1.890
C -2.903 1.774 -1.796
C -1.636 1.089 0.149
C -1.754 1.229 -1.235
H 0.403 -0.375 -1.071
N 3.557 -2.567 1.609
C 1.791 -0.453 0.484
H 1.981 -0.188 1.519
C 3.174 -2.530 0.317
C 0.607 -0.135 -0.040
H 3.696 -3.464 2.037
O -0.261 0.648 2.009
H -4.672 2.355 1.042
F -5.039 2.684 -1.485
C 2.879 -1.145 -0.280
H 2.626 -2.259 -1.791
O 3.083 -3.518 -0.387

Cc1cc(/C=N\OC=O)cc(OCOc2coc(F)c2)c1B(O)O, C14H13BFNO7:

Harmonic vibrations (cm^-1): 10, 12, 17, 25, 44, 55, 68, 87, 109, 120, 142, 171, 195, 203, 211, 221, 251, 269, 280, 295, 314, 341, 374, 384, 443, 462, 481, 503, 534, 547, 563, 576, 579, 582, 607, 623, 641, 649, 673, 679, 706, 711, 724, 746, 772, 789, 819, 877, 887, 945, 952, 953, 968, 1001, 1005, 1029, 1038, 1040, 1063, 1075, 1082, 1105, 1131, 1150, 1162, 1167, 1201, 1212, 1238, 1270, 1299, 1306, 1330, 1359, 1368, 1377, 1380, 1410, 1426, 1431, 1453, 1472, 1490, 1493, 1516, 1528, 1600, 1629, 1652, 1680, 1686, 1832, 3058, 3074, 3077, 3136, 3139, 3142, 3163, 3175, 3293, 3295, 3313, 3788, 3843
Zero-point energy: 169.2 kcal/mol
Entropy at 298.15 K (vibrations below 60 cm^-1 counted as 60): 655.0 J/(mol K)
Rotational constants (GHz): 0.229, 0.180, 0.111

37
C14H13BFNO7
C -4.277 1.111 2.460
C 0.659 0.493 -1.783
H -0.558 -3.157 0.242
C 1.228 2.633 -3.076
O 2.218 -3.202 3.590
H -1.787 -1.846 0.287
H -4.714 2.065 2.770
N -3.085 2.652 1.296
H 0.245 -2.956 4.245
O -4.599 0.023 2.818
O 2.582 0.247 -3.439
C -0.735 -2.096 0.409
O 1.821 -1.723 -2.478
H -1.579 0.155 0.798
C -1.040 0.624 -0.002
H 1.117 2.176 -4.057
H -2.036 3.924 0.250
H 1.180 -2.065 -1.846
C -2.140 2.865 0.458
C -1.218 1.983 -0.264
C 2.047 -2.334 1.522
B 1.713 -0.372 -2.589
F 4.113 -3.221 2.426
C -0.129 -0.088 -0.770
O 0.049 -1.443 -0.562
C 0.768 -2.276 2.182
C 0.909 -2.811 3.417
C -0.460 2.584 -1.267
H -0.593 3.640 -1.464
C 2.842 -2.908 2.450
H 2.294 2.648 -2.859
C 0.468 1.872 -2.023
O -0.394 -1.733 1.715
H 3.162 -0.403 -3.843
H 2.326 -1.997 0.543
H 0.865 3.657 -3.124
O -3.261 1.279 1.569